# Conformers, calculated (gas phase, atoms numbered as in the SMILES, hydrogens last, ±0.4 kJ/mol)

## CO[C@H]1CC[C@H](P(C)C)[C@@H]1C#N

{"conformer": "1", "shape": "C1-O2-C3-C4 166°; C5-C6-P7-C8 72°", "energy_above_the_lowest_kj_per_mol": 0.0}
{"conformer": "2", "shape": "C1-O2-C3-C4 81°; C5-C6-P7-C8 173°", "energy_above_the_lowest_kj_per_mol": 0.4}
{"conformer": "3", "shape": "C1-O2-C3-C4 165°; C5-C6-P7-C8 69°", "energy_above_the_lowest_kj_per_mol": 0.8}
{"conformer": "4", "shape": "C1-O2-C3-C4 164°; C5-C6-P7-C8 -57°", "energy_above_the_lowest_kj_per_mol": 5.0}

## CO[C@H]1CC[C@@H](P(C)C)[C@H]1C#N

{"conformer": "1", "shape": "C1-O2-C3-C4 175°; C5-C6-P7-C8 -71°", "energy_above_the_lowest_kj_per_mol": 0.0}
{"conformer": "2", "shape": "C1-O2-C3-C4 176°; C5-C6-P7-C8 -63°", "energy_above_the_lowest_kj_per_mol": 0.7}
{"conformer": "3", "shape": "C1-O2-C3-C4 150°; C5-C6-P7-C8 -161°", "energy_above_the_lowest_kj_per_mol": 1.2}
{"conformer": "4", "shape": "C1-O2-C3-C4 68°; C5-C6-P7-C8 -72°", "energy_above_the_lowest_kj_per_mol": 3.2}
{"conformer": "5", "shape": "C1-O2-C3-C4 176°; C5-C6-P7-C8 59°", "energy_above_the_lowest_kj_per_mol": 4.7}

## CO[C@H]1CC[C@@H](P(C)C)[C@@H]1C#N

{"conformer": "1", "shape": "C1-O2-C3-C4 170°; C5-C6-P7-C8 -170°", "energy_above_the_lowest_kj_per_mol": 0.0}
{"conformer": "2", "shape": "C1-O2-C3-C4 80°; C5-C6-P7-C8 -171°", "energy_above_the_lowest_kj_per_mol": 2.0}
{"conformer": "3", "shape": "C1-O2-C3-C4 170°; C5-C6-P7-C8 -77°", "energy_above_the_lowest_kj_per_mol": 2.3}
{"conformer": "4", "shape": "C1-O2-C3-C4 167°; C5-C6-P7-C8 75°", "energy_above_the_lowest_kj_per_mol": 2.7}
{"conformer": "5", "shape": "C1-O2-C3-C4 78°; C5-C6-P7-C8 72°", "energy_above_the_lowest_kj_per_mol": 4.2}

## O/C=C(/O)CC(F)(F)F

{"conformer": "1", "shape": "H10-O1-C2-C3 -178°; C2-C3-O4-H12 -138°; C2-C3-C5-C6 112°; C3-C5-C6-F7 176°", "energy_above_the_lowest_kj_per_mol": 0.0}
{"conformer": "2", "shape": "H10-O1-C2-C3 41°; C2-C3-O4-H12 6°; C2-C3-C5-C6 -85°; C3-C5-C6-F7 -177°", "energy_above_the_lowest_kj_per_mol": 2.4}
{"conformer": "3", "shape": "H10-O1-C2-C3 121°; C2-C3-O4-H12 4°; C2-C3-C5-C6 -96°; C3-C5-C6-F7 61°", "energy_above_the_lowest_kj_per_mol": 4.9}
{"conformer": "4", "shape": "H10-O1-C2-C3 -9°; C2-C3-O4-H12 -99°; C2-C3-C5-C6 -14°; C3-C5-C6-F7 -55°", "energy_above_the_lowest_kj_per_mol": 20.6}
{"conformer": "5", "shape": "H10-O1-C2-C3 -180°; C2-C3-O4-H12 0°; C2-C3-C5-C6 0°; C3-C5-C6-F7 -180°", "energy_above_the_lowest_kj_per_mol": 24.0}

14
O/C=C(/O)CC(F)(F)F conformer 1, 0.0 kJ/mol
O -0.948 -2.009 -0.836
C 0.163 -1.755 -0.073
C 0.644 -0.518 0.040
O 1.832 -0.336 0.714
C 0.024 0.666 -0.628
C -0.601 1.627 0.350
F -1.065 2.718 -0.264
F -1.613 1.083 1.024
F 0.297 2.049 1.268
H -1.156 -2.941 -0.776
H 0.655 -2.588 0.407
H 1.751 0.441 1.273
H -0.760 0.342 -1.309
H 0.776 1.221 -1.189

14
O/C=C(/O)CC(F)(F)F conformer 2, 2.4 kJ/mol
O -1.159 -1.955 0.110
C -0.494 -1.339 -0.919
C 0.376 -0.338 -0.765
O 1.006 0.290 -1.810
C 0.784 0.222 0.557
C -0.160 1.276 1.074
F 0.272 1.793 2.227
F -0.332 2.280 0.219
F -1.382 0.753 1.318
H -1.447 -1.293 0.742
H -0.711 -1.763 -1.890
H 0.651 -0.041 -2.639
H 0.829 -0.564 1.309
H 1.768 0.677 0.465

14
O/C=C(/O)CC(F)(F)F conformer 3, 4.9 kJ/mol
O -0.138 1.944 1.134
C -0.513 1.577 -0.141
C -0.650 0.291 -0.465
O -1.116 -0.140 -1.676
C -0.337 -0.832 0.466
C 1.046 -1.397 0.258
F 1.996 -0.476 0.463
F 1.277 -2.400 1.115
F 1.224 -1.879 -0.974
H 0.676 2.450 1.088
H -0.767 2.374 -0.832
H -1.261 0.617 -2.249
H -1.048 -1.643 0.319
H -0.388 -0.486 1.494

14
O/C=C(/O)CC(F)(F)F conformer 4, 20.6 kJ/mol
O 1.596 -1.566 -0.277
C 0.978 -1.090 0.829
C 0.002 -0.186 0.961
O -0.388 0.113 2.267
C -0.737 0.664 -0.033
C -0.193 0.785 -1.427
F 1.070 1.209 -1.454
F -0.219 -0.396 -2.090
F -0.923 1.637 -2.146
H 1.158 -1.270 -1.078
H 1.377 -1.526 1.733
H -1.182 -0.384 2.476
H -0.765 1.677 0.369
H -1.774 0.334 -0.131

## O/C=C(\O)CC(F)(F)F

{"conformer": "1", "shape": "H10-O1-C2-C3 -1°; C2-C3-O4-H12 141°; C2-C3-C5-C6 -114°; C3-C5-C6-F7 64°", "energy_above_the_lowest_kj_per_mol": 0.0}
{"conformer": "2", "shape": "H10-O1-C2-C3 -170°; C2-C3-O4-H12 2°; C2-C3-C5-C6 -102°; C3-C5-C6-F7 64°", "energy_above_the_lowest_kj_per_mol": 5.6}
{"conformer": "3", "shape": "H10-O1-C2-C3 175°; C2-C3-O4-H12 -1°; C2-C3-C5-C6 0°; C3-C5-C6-F7 180°", "energy_above_the_lowest_kj_per_mol": 8.4}
{"conformer": "4", "shape": "H10-O1-C2-C3 -178°; C2-C3-O4-H12 151°; C2-C3-C5-C6 -115°; C3-C5-C6-F7 -177°", "energy_above_the_lowest_kj_per_mol": 20.8}

14
O/C=C(\O)CC(F)(F)F conformer 1, 0.0 kJ/mol
O 0.720 2.584 1.181
C -0.030 1.463 1.049
C -0.004 0.686 -0.035
O 0.786 1.101 -1.092
C -0.852 -0.526 -0.211
C -0.058 -1.808 -0.265
F 0.586 -2.057 0.874
F 0.876 -1.764 -1.241
F -0.840 -2.857 -0.525
H 1.246 2.667 0.377
H -0.670 1.260 1.892
H 1.215 0.337 -1.486
H -1.426 -0.468 -1.137
H -1.549 -0.619 0.620

14
O/C=C(\O)CC(F)(F)F conformer 2, 5.6 kJ/mol
O -0.163 -0.093 2.724
C -0.057 0.512 1.492
C 0.386 -0.220 0.470
O 0.721 -1.534 0.610
C 0.578 0.312 -0.906
C -0.529 -0.060 -1.865
F -1.700 0.474 -1.498
F -0.706 -1.376 -1.967
F -0.254 0.404 -3.093
H -0.630 0.483 3.329
H -0.321 1.552 1.396
H 0.541 -1.786 1.522
H 1.510 -0.067 -1.324
H 0.624 1.399 -0.890

14
O/C=C(\O)CC(F)(F)F conformer 3, 8.4 kJ/mol
O -2.092 -1.128 1.157
C -1.135 -0.251 0.688
C -0.137 -0.761 -0.029
O -0.054 -2.101 -0.285
C 1.005 -0.034 -0.656
C 1.037 1.456 -0.457
F 2.110 1.977 -1.062
F 1.106 1.804 0.834
F -0.038 2.067 -0.971
H -2.707 -0.659 1.718
H -1.240 0.796 0.914
H -0.804 -2.525 0.145
H 1.004 -0.213 -1.731
H 1.944 -0.429 -0.265

14
O/C=C(\O)CC(F)(F)F conformer 4, 20.8 kJ/mol
O 2.865 -0.311 0.132
C 1.562 -0.708 0.093
C 0.569 0.129 0.397
O 0.851 1.403 0.812
C -0.857 -0.318 0.398
C -1.699 0.350 -0.660
F -2.974 -0.041 -0.582
F -1.273 0.088 -1.894
F -1.693 1.693 -0.519
H 3.418 -1.039 -0.150
H 1.349 -1.734 -0.171
H 0.126 1.982 0.566
H -1.328 -0.103 1.358
H -0.917 -1.390 0.219

## C[C@H]1C[C@H]2C[C@H]([Si](C)(C)C)S[C@]2(NO)C1

{"conformer": "1", "shape": "C5-C6-Si7-C8 -53°; S11-C12-N13-O14 40°; C12-N13-O14-H36 -49°", "energy_above_the_lowest_kj_per_mol": 0.0}
{"conformer": "2", "shape": "C5-C6-Si7-C8 -173°; S11-C12-N13-O14 -66°; C12-N13-O14-H36 -124°", "energy_above_the_lowest_kj_per_mol": 6.1}
{"conformer": "3", "shape": "C5-C6-Si7-C8 -172°; S11-C12-N13-O14 -164°; C12-N13-O14-H36 -127°", "energy_above_the_lowest_kj_per_mol": 9.3}
{"conformer": "4", "shape": "C5-C6-Si7-C8 -52°; S11-C12-N13-O14 60°; C12-N13-O14-H36 -107°", "energy_above_the_lowest_kj_per_mol": 12.9}